# Conformers, calculated (isolated molecules, atoms numbered as in the SMILES, hydrogens last, ±0.4 kJ/mol)

## NC(=O)COC(=O)[C@@H](N)O

conformer  shape                                                                                                                       energy above the lowest (kJ/mol)
1          H11-N1-C2-O3 -179°; N1-C2-C4-O5 -2°; C2-C4-O5-C6 92°; C4-O5-C6-O7 13°; O5-C6-C8-N9 77°; hydrogen bond O10-H···O7 2.16 Å     0.00
2          H11-N1-C2-O3 168°; N1-C2-C4-O5 176°; C2-C4-O5-C6 -71°; C4-O5-C6-O7 -18°; O5-C6-C8-N9 153°; hydrogen bond O10-H···O3 2.11 Å  15.04

## Cc1ccc(B(O)O)c([C@@H](N)N(C)Cc2cc[nH]c2NN)c1

conformer  shape                                                                                                                             energy above the lowest (kJ/mol)
1          C4-C5-B6-O7 107°; C5-B6-O7-H28 -179°; C5-B6-O8-H29 -17°; C5-C9-C10-N11 111°; C9-C10-N11-H31 -162°                                 0.00
2          C4-C5-B6-O7 130°; C5-B6-O7-H28 -179°; C5-B6-O8-H29 -6°; C5-C9-C10-N11 142°; C9-C10-N11-H31 -44°; hydrogen bond N21-H···O8 2.28 Å  4.36
3          C4-C5-B6-O7 138°; C5-B6-O7-H28 -179°; C5-B6-O8-H29 -7°; C5-C9-C10-N11 91°; C9-C10-N11-H31 -70°; hydrogen bond N20-H···N12 2.26 Å  5.87
4          C4-C5-B6-O7 111°; C5-B6-O7-H28 163°; C5-B6-O8-H29 171°; C5-C9-C10-N11 -170°; C9-C10-N11-H31 166°                                  8.88
5          C4-C5-B6-O7 -51°; C5-B6-O7-H28 -11°; C5-B6-O8-H29 -177°; C5-C9-C10-N11 -174°; C9-C10-N11-H31 -60°                                 23.31

## C[Si](C)(C)c1cnnc(F)n1

conformer  shape               energy above the lowest (kJ/mol)
1          C1-Si2-C5-C6 -2°    0.00
2          C1-Si2-C5-C6 -180°  2.93

## CC#CCO/C=C\S

conformer  shape                                                   energy above the lowest (kJ/mol)
1          C3-C4-O5-C6 65°; C4-O5-C6-C7 169°; C6-C7-S8-H16 2°      0.00
2          C3-C4-O5-C6 -66°; C4-O5-C6-C7 -179°; C6-C7-S8-H16 -1°   0.03
3          C3-C4-O5-C6 177°; C4-O5-C6-C7 166°; C6-C7-S8-H16 -1°    3.81
4          C3-C4-O5-C6 64°; C4-O5-C6-C7 162°; C6-C7-S8-H16 -171°   5.37
5          C3-C4-O5-C6 175°; C4-O5-C6-C7 160°; C6-C7-S8-H16 -173°  10.21

## CP(C)NC(=S)NBr

conformer  shape                                                   energy above the lowest (kJ/mol)
1          C1-P2-N4-C5 174°; P2-N4-C5-S6 5°; N4-C5-N7-Br8 32°      0.00
2          C1-P2-N4-C5 135°; P2-N4-C5-S6 152°; N4-C5-N7-Br8 -50°   11.19
3          C1-P2-N4-C5 -135°; P2-N4-C5-S6 178°; N4-C5-N7-Br8 165°  12.05
4          C1-P2-N4-C5 -87°; P2-N4-C5-S6 10°; N4-C5-N7-Br8 -164°   26.20
5          C1-P2-N4-C5 64°; P2-N4-C5-S6 153°; N4-C5-N7-Br8 -169°   27.81

## COC(=O)c1nc(C=O)nnc1CO

conformer  shape                                                                                                                           energy above the lowest (kJ/mol)
1          C1-O2-C3-O4 2°; O2-C3-C5-N6 27°; N6-C7-C8-O9 1°; N11-C12-C13-O14 108°; C12-C13-O14-H21 75°; hydrogen bond O14-H···O4 1.98 Å     0.00
2          C1-O2-C3-O4 0°; O2-C3-C5-N6 -1°; N6-C7-C8-O9 0°; N11-C12-C13-O14 1°; C12-C13-O14-H21 -1°; hydrogen bond O14-H···N11 1.98 Å      1.87
3          C1-O2-C3-O4 0°; O2-C3-C5-N6 0°; N6-C7-C8-O9 -180°; N11-C12-C13-O14 1°; C12-C13-O14-H21 -1°; hydrogen bond O14-H···N11 1.98 Å    6.10
4          C1-O2-C3-O4 0°; O2-C3-C5-N6 -139°; N6-C7-C8-O9 3°; N11-C12-C13-O14 -14°; C12-C13-O14-H21 19°; hydrogen bond O14-H···N11 2.03 Å  9.71